Geometry and vibrations of O=CCCCCCl, C5H9ClO, computed (gas phase, Å, at the energy minimum)

Frequencies (harmonic, cm-1): 40, 93, 128, 152, 243, 253, 316, 465, 659, 684, 713, 784, 861, 892, 969, 1012, 1047, 1097, 1123, 1177, 1233, 1261, 1315, 1339, 1354, 1391, 1414, 1426, 1454, 1482, 1494, 1497, 1781, 2926, 3022, 3036, 3048, 3061, 3079, 3093, 3108, 3153
Zero-point energy: 83.9 kcal/mol
Entropy at 298.15 K (vibrations below 60 cm^-1 counted as 60): 378.8 J/(mol K)
Rotational constants (GHz): 6.047, 0.837, 0.773

16
C5H9ClO
H -1.350 0.300 0.414
C -0.819 0.123 -0.523
H -1.627 -1.862 -0.797
H 1.301 1.686 0.203
C 0.603 -0.329 -0.222
C -1.620 -0.898 -1.300
H -0.803 1.064 -1.078
H 0.573 -1.285 0.303
H 1.137 -0.489 -1.159
H 2.434 0.447 0.656
H -2.642 -0.569 -1.458
C 1.364 0.678 0.624
Cl -0.934 -1.186 -2.931
H 1.415 1.519 2.671
C 0.908 0.756 2.054
O 0.061 0.046 2.542